Reaction energies, computed (gas phase, 298.15 K, ±0.03 eV)

reaction                                                                                           type                                                                  ΔH (eV)
CCC(O)CC#N + fluoromethane (CF) -> N#CCC(O)CCF + methane (C)                                       reverse of the exchange of groups with methane                        -0.272
C[Si](C)(CCl)C(Br)CCC(N)=O + hydrogen chloride (Cl) -> C[Si](C)(C)C(Br)CCC(N)=O + chlorine (ClCl)  reverse of the chlorination of a saturated carbon                     1.098
CC(=O)c1nc(Cl)ccc1[N+](=O)[O-] + water (O) -> CC(=O)c1cccc(Cl)n1 + nitric acid (O[N+](=O)[O-])     reverse of the nitration of the aromatic ring with nitric acid        0.875
Nc1cc(F)cc(C(=O)O)c1 + water (O) -> Nc1cc(F)cc(C=O)c1 + hydrogen peroxide (OO)                     reverse of the oxidation of the C(=O)-H group with hydrogen peroxide  3.772
CC(C)(C)CNS(=O)(=O)CC(=O)O + methanol (CO) -> COC(=O)CS(=O)(=O)NCC(C)(C)C + water (O)              reverse of the hydrolysis of the C(=O)-O bond                         -0.255
CN(C)C=CCCl -> C=C=CN(C)C + hydrogen chloride (Cl)                                                 reverse of the addition of hydrogen chloride to the C=C bond          1.239